Computed bonds broken and formed (isolated molecules, 298.15 K, bond dissociation enthalpies in kcal/mol, machine-learned potential, ±0.6 kcal/mol)

COC(=O)C1CCCC1OC + hydrogen fluoride (F) -> COC1CCCC1F + methyl formate (COC=O); broken C-C in COC(=O)C1CCCC1OC 92.2, F-H in hydrogen fluoride (F) 136.3; formed C-F in COC1CCCC1F 113.0, C-H in methyl formate (COC=O) 99.4; ΔH 228.5 - 212.4 = 16.1 kcal/mol

COC(=O)C1CCCC1OS(C)(=O)=O + methane (C) -> dimethyl sulfone (CS(C)(=O)=O) + COC(=O)C1CCCC1O; broken S-O in COC(=O)C1CCCC1OS(C)(=O)=O 82.5, C-H in methane (C) 104.7; formed S-C in dimethyl sulfone (CS(C)(=O)=O) 72.3, O-H in COC(=O)C1CCCC1O 107.1; ΔH 187.2 - 179.4 = 7.8 kcal/mol

COC(=O)C1CCCC1[N+](=O)[O-] + hydrogen chloride (Cl) -> COC(=O)C1CC(Cl)CC1[N+](=O)[O-] + hydrogen ([H][H]); broken C-H in COC(=O)C1CCCC1[N+](=O)[O-] 98.1, Cl-H in hydrogen chloride (Cl) 103.0; formed C-Cl in COC(=O)C1CC(Cl)CC1[N+](=O)[O-] 83.0, H-H in hydrogen ([H][H]) 104.1; ΔH 201.1 - 187.1 = 14.0 kcal/mol